# Bond lengths and angles (calculated, gas phase, atoms numbered as in the SMILES, hydrogens last)

## C=C(C)[C@@H]1C[N@@]1Br

bond: length (Å)
- C1=C2: 1.333
- C2-C3: 1.498
- C2-C4: 1.486
- C4-C5: 1.475
- C5-N6: 1.480
- N6-Br7: 1.901
- N6-C4: 1.484
- C1-H8: 1.081
- C1-H9: 1.081
- C3-H10: 1.091
- C3-H11: 1.090
- C3-H12: 1.087
- C4-H13: 1.084
- C5-H14: 1.081
- C5-H15: 1.080

angle: value (degrees)
- C1-C2-C3: 123.7
- C1-C2-C4: 121.3
- C3-C2-C4: 115.0
- C2-C4-C5: 123.3
- C2-C4-N6: 114.3
- C5-C4-N6: 60.0
- C4-C5-N6: 60.3
- C5-N6-Br7: 112.1
- C5-N6-C4: 59.7
- Br7-N6-C4: 112.4

## C=C(C)[C@@H]1C[N@]1Br

bond: length (Å)
- C1=C2: 1.334
- C2-C3: 1.499
- C2-C4: 1.484
- C4-C5: 1.474
- C5-N6: 1.479
- N6-Br7: 1.901
- N6-C4: 1.497
- C1-H8: 1.080
- C1-H9: 1.081
- C3-H10: 1.090
- C3-H11: 1.091
- C3-H12: 1.087
- C4-H13: 1.085
- C5-H14: 1.081
- C5-H15: 1.080

angle: value (degrees)
- C1-C2-C3: 123.1
- C1-C2-C4: 122.0
- C3-C2-C4: 114.9
- C2-C4-C5: 123.3
- C2-C4-N6: 122.4
- C5-C4-N6: 59.7
- C4-C5-N6: 60.9
- C5-N6-Br7: 112.2
- C5-N6-C4: 59.4
- Br7-N6-C4: 114.6

## C=C(C)[C@@H]1CN1C#N

bond: length (Å)
- C1=C2: 1.332
- C2-C3: 1.499
- C2-C4: 1.485
- C4-C5: 1.484
- C5-N6: 1.480
- N6-C7: 1.351
- C7#N8: 1.160
- N6-C4: 1.476
- C1-H9: 1.080
- C1-H10: 1.081
- C3-H11: 1.091
- C3-H12: 1.087
- C3-H13: 1.091
- C4-H14: 1.084
- C5-H15: 1.079
- C5-H16: 1.080

angle: value (degrees)
- C1-C2-C3: 123.8
- C1-C2-C4: 121.9
- C3-C2-C4: 114.3
- C2-C4-C5: 121.4
- C2-C4-N6: 117.2
- C5-C4-N6: 60.0
- C4-C5-N6: 59.7
- C5-N6-C7: 115.5
- C5-N6-C4: 60.3
- C7-N6-C4: 115.6
- N6-C7-N8: 177.1

## C=C(C)[C@@H]1C[N@]1C(F)F

bond: length (Å)
- C1=C2: 1.335
- C2-C3: 1.500
- C2-C4: 1.490
- C4-C5: 1.476
- C5-N6: 1.468
- N6-C7: 1.419
- C7-F8: 1.351
- C7-F9: 1.352
- N6-C4: 1.484
- C1-H10: 1.081
- C1-H11: 1.081
- C3-H12: 1.090
- C3-H13: 1.088
- C3-H14: 1.091
- C4-H15: 1.083
- C5-H16: 1.079
- C5-H17: 1.083
- C7-H18: 1.092

angle: value (degrees)
- C1-C2-C3: 122.7
- C1-C2-C4: 122.3
- C3-C2-C4: 114.9
- C2-C4-C5: 123.1
- C2-C4-N6: 122.1
- C5-C4-N6: 59.5
- C4-C5-N6: 60.6
- C5-N6-C7: 113.2
- C5-N6-C4: 60.0
- C7-N6-C4: 116.3
- N6-C7-F8: 108.4
- N6-C7-F9: 108.7
- F8-C7-F9: 107.6

## C=C(C)[C@@H]1C[N@@]1C1CCC1

bond: length (Å)
- C1=C2: 1.334
- C2-C3: 1.499
- C2-C4: 1.486
- C4-C5: 1.491
- C5-N6: 1.462
- N6-C7: 1.446
- C7-C8: 1.539
- C8-C9: 1.546
- C9-C10: 1.546
- N6-C4: 1.455
- C10-C7: 1.538
- C1-H11: 1.081
- C1-H12: 1.080
- C3-H13: 1.092
- C3-H14: 1.088
- C3-H15: 1.092
- C4-H16: 1.088
- C5-H17: 1.081
- C5-H18: 1.084
- C7-H19: 1.100
- C8-H20: 1.088
- C8-H21: 1.089
- C9-H22: 1.087
- C9-H23: 1.089
- C10-H24: 1.088
- C10-H25: 1.089

angle: value (degrees)
- C1-C2-C3: 123.3
- C1-C2-C4: 122.0
- C3-C2-C4: 114.7
- C2-C4-C5: 121.4
- C2-C4-N6: 119.0
- C5-C4-N6: 59.5
- C4-C5-N6: 59.0
- C5-N6-C7: 114.3
- C5-N6-C4: 61.5
- C7-N6-C4: 114.3
- N6-C7-C8: 117.1
- N6-C7-C10: 116.9
- C8-C7-C10: 88.6
- C7-C8-C9: 87.8

## C=C(C)[C@@H]1C[N@]1C1CCC1

bond: length (Å)
- C1=C2: 1.335
- C2-C3: 1.501
- C2-C4: 1.488
- C4-C5: 1.478
- C5-N6: 1.465
- N6-C7: 1.449
- C7-C8: 1.540
- C8-C9: 1.546
- C9-C10: 1.545
- N6-C4: 1.482
- C10-C7: 1.541
- C1-H11: 1.080
- C1-H12: 1.082
- C3-H13: 1.092
- C3-H14: 1.088
- C3-H15: 1.091
- C4-H16: 1.085
- C5-H17: 1.081
- C5-H18: 1.084
- C7-H19: 1.096
- C8-H20: 1.088
- C8-H21: 1.089
- C9-H22: 1.087
- C9-H23: 1.089
- C10-H24: 1.088
- C10-H25: 1.089

angle: value (degrees)
- C1-C2-C3: 122.3
- C1-C2-C4: 122.9
- C3-C2-C4: 114.8
- C2-C4-C5: 123.0
- C2-C4-N6: 122.0
- C5-C4-N6: 59.3
- C4-C5-N6: 60.5
- C5-N6-C7: 114.0
- C5-N6-C4: 60.2
- C7-N6-C4: 117.6
- N6-C7-C8: 115.4
- N6-C7-C10: 117.0
- C8-C7-C10: 88.4
- C7-C8-C9: 88.0